Bond dissociation enthalpies of COc1cc(Cl)nc(C(C)(C)C)c1, computed (isolated molecules, 298.15 K, machine-learned potential, ±2 kJ/mol):

| bond | radicals formed | bond dissociation enthalpy (kJ/mol) |
| --- | --- | --- |
| C-O | [CH3] + CC(C)(C)c1cc([O])cc(Cl)n1 | 306 |
| C-C | COc1cc(Cl)nc([C](C)C)c1 + [CH3] | 320 |
| C-Cl | COc1c[c]nc(C(C)(C)C)c1 + [Cl] | 388 |
| C-C | COc1c[c]nc(Cl)c1 + C[C](C)C | 409 |
| C-H | [CH2]Oc1cc(Cl)nc(C(C)(C)C)c1 + [H] | 413 |
| C-H | [CH2]C(C)(C)c1cc(OC)cc(Cl)n1 + [H] | 428 |
| C-O | C[O] + CC(C)(C)c1c[c]cc(Cl)n1 | 434 |
| C-H | COc1[c]c(C(C)(C)C)nc(Cl)c1 + [H] | 473 |
| C-H | COc1[c]c(Cl)nc(C(C)(C)C)c1 + [H] | 480 |